Reaction enthalpies from bond strengths, calculated (gas phase, 298.15 K, bond dissociation enthalpies in kcal/mol, machine-learned potential, ±0.5 kcal/mol):

[O-][N+]#CCl + hydrogen ([H][H]) → C#[N+][O-] + hydrogen chloride (Cl)
Broken: C-Cl in [O-][N+]#CCl 74.7, H-H in hydrogen ([H][H]) 104.1
Formed: C-H in C#[N+][O-] 104.7, Cl-H in hydrogen chloride (Cl) 103.0
ΔH = 178.8 - 207.7 = -28.9 kcal/mol

C=Cc1c[nH]c(C)n1 + hydrogen peroxide (OO) → vinyl alcohol (C=CO) + Cc1nc(O)c[nH]1
Broken: C-C in C=Cc1c[nH]c(C)n1 122.9, O-O in hydrogen peroxide (OO) 50.1
Formed: C-O in vinyl alcohol (C=CO) 109.7, C-O in Cc1nc(O)c[nH]1 117.0
ΔH = 173.0 - 226.7 = -53.7 kcal/mol

COCc1ccnnn1 + hydrogen peroxide (OO) → methyl hydroperoxide (COO) + OCc1ccnnn1
Broken: O-C in COCc1ccnnn1 75.6, O-O in hydrogen peroxide (OO) 50.1
Formed: O-O in methyl hydroperoxide (COO) 44.1, C-O in OCc1ccnnn1 84.3
ΔH = 125.7 - 128.4 = -2.7 kcal/mol